Calculated positions (Å), relaxed molecules. Atoms in the order of the SMILES, hydrogens last

## COC(=O)[C@@H]1CCC=C[C@H]1C

Bonds of each atom but hydrogen, with their lengths:
C1: O2 1.431, H12 1.087, H13 1.087, H14 1.084
O2: C1 1.431, C3 1.345
C3: O2 1.345, O4 1.206, C5 1.507
O4: C3 1.206
C5: C3 1.507, C6 1.534, C10 1.525, H15 1.094
C6: C5 1.534, C7 1.522, H16 1.091, H17 1.093
C7: C6 1.522, C8 1.500, H18 1.092, H19 1.094
C8: C7 1.500, C9 1.335, H20 1.083
C9: C8 1.335, C10 1.504, H21 1.084
C10: C5 1.525, C9 1.504, C11 1.526, H22 1.095
C11: C10 1.526, H23 1.090, H24 1.091, H25 1.089

Positions:
C1 -2.450 2.745 0.702
O2 -1.203 2.109 0.407
C3 -1.256 0.765 0.373
O4 -2.264 0.142 0.598
C5 0.071 0.175 -0.028
C6 0.166 0.160 -1.559
C7 1.557 -0.281 -1.993
C8 2.008 -1.494 -1.235
C9 1.408 -1.922 -0.122
C10 0.251 -1.228 0.543
C11 0.450 -1.189 2.055
H12 -2.802 2.450 1.687
H13 -3.198 2.471 -0.038
H14 -2.249 3.810 0.670
H15 0.858 0.830 0.357
H16 -0.068 1.147 -1.960
H17 -0.580 -0.541 -1.942
H18 1.560 -0.493 -3.064
H19 2.271 0.534 -1.844
H20 2.858 -2.042 -1.623
H21 1.773 -2.819 0.364
H22 -0.667 -1.788 0.338
H23 -0.399 -0.714 2.547
H24 1.354 -0.634 2.308
H25 0.548 -2.196 2.458

## CCC[C@@H](O)c1ccc(OC)cc1

Bonds of each atom but hydrogen, with their lengths:
C1: C2 1.522, H14 1.091, H15 1.090, H16 1.088
C2: C1 1.522, C3 1.521, H17 1.092, H18 1.094
C3: C2 1.521, C4 1.520, H19 1.092, H20 1.093
C4: C3 1.520, O5 1.428, C6 1.507, H21 1.097
O5: C4 1.428, H22 0.960
C6: C4 1.507, C7 1.401, C13 1.386
C7: C6 1.401, C8 1.381, H23 1.082
C8: C7 1.381, C9 1.399, H24 1.081
C9: C8 1.399, O10 1.360, C12 1.390
O10: C9 1.360, C11 1.413
C11: O10 1.413, H25 1.091, H26 1.090, H27 1.086
C12: C9 1.390, C13 1.397, H28 1.078
C13: C6 1.386, C12 1.397, H29 1.083

Positions:
C1 -2.744 -1.946 -2.176
C2 -2.183 -1.161 -0.999
C3 -1.502 -2.067 0.016
C4 -0.966 -1.321 1.227
O5 -0.472 -2.321 2.118
C6 0.104 -0.322 0.870
C7 1.346 -0.755 0.388
C8 2.326 0.152 0.036
C9 2.086 1.525 0.153
O10 3.112 2.335 -0.221
C11 2.907 3.727 -0.086
C12 0.862 1.974 0.634
C13 -0.115 1.041 0.989
H14 -1.949 -2.485 -2.693
H15 -3.478 -2.679 -1.842
H16 -3.228 -1.291 -2.898
H17 -1.470 -0.417 -1.359
H18 -2.988 -0.606 -0.509
H19 -2.204 -2.824 0.373
H20 -0.671 -2.599 -0.455
H21 -1.796 -0.781 1.699
H22 -0.015 -1.874 2.834
H23 1.539 -1.816 0.303
H24 3.288 -0.174 -0.334
H25 2.721 3.998 0.954
H26 2.075 4.066 -0.704
H27 3.824 4.199 -0.425
H28 0.655 3.027 0.741
H29 -1.066 1.397 1.365

## O=[N+]([O-])c1ccc(/C=[O+]\[O-])cc1

Bonds of each atom but hydrogen, with their lengths:
O1: N2 1.222
N2: O1 1.222, O3 1.222, C4 1.470
O3: N2 1.222
C4: N2 1.470, C5 1.383, C12 1.390
C5: C4 1.383, C6 1.389, H13 1.077
C6: C5 1.389, C7 1.406, H14 1.075
C7: C6 1.406, C8 1.435, C11 1.409
C8: C7 1.435, O9 1.280, H15 1.081
O9: C8 1.280, O10 1.347
O10: O9 1.347
C11: C7 1.409, C12 1.381, H16 1.082
C12: C4 1.390, C11 1.381, H17 1.079

Positions:
O1 0.167 3.089 -2.096
N2 0.536 1.939 -2.280
O3 1.092 1.534 -3.290
C4 0.294 0.967 -1.204
C5 -0.322 1.398 -0.043
C6 -0.553 0.488 0.981
C7 -0.156 -0.851 0.821
C8 -0.330 -1.890 1.796
O9 -0.862 -1.823 2.958
O10 -1.351 -0.651 3.407
C11 0.468 -1.253 -0.377
C12 0.697 -0.349 -1.395
H13 -0.613 2.431 0.053
H14 -1.027 0.787 1.898
H15 0.012 -2.894 1.587
H16 0.774 -2.283 -0.500
H17 1.175 -0.637 -2.318

## CN(C)/C=N\C[S@@](C)=O

Bonds of each atom but hydrogen, with their lengths:
C1: N2 1.448, H10 1.092, H11 1.091, H12 1.087
N2: C1 1.448, C3 1.452, C4 1.356
C3: N2 1.452, H13 1.092, H14 1.087, H15 1.088
C4: N2 1.356, N5 1.286, H16 1.089
N5: C4 1.286, C6 1.428
C6: N5 1.428, S7 1.833, H17 1.091, H18 1.093
S7: C6 1.833, C8 1.791, O9 1.488
C8: S7 1.791, H19 1.088, H20 1.086, H21 1.087
O9: S7 1.488

Positions:
C1 -2.672 -1.082 -0.815
N2 -1.361 -0.485 -0.664
C3 -0.395 -0.824 -1.693
C4 -1.124 0.311 0.408
N5 -0.168 1.098 0.755
C6 0.983 1.374 -0.043
S7 2.458 0.389 0.421
C8 2.365 0.683 2.185
O9 2.125 -1.047 0.216
H10 -3.158 -0.730 -1.727
H11 -2.592 -2.169 -0.865
H12 -3.299 -0.817 0.032
H13 -0.358 -0.074 -2.486
H14 0.589 -0.964 -1.252
H15 -0.701 -1.768 -2.140
H16 -1.951 0.272 1.115
H17 0.889 1.223 -1.119
H18 1.302 2.405 0.128
H19 2.507 1.745 2.375
H20 1.393 0.352 2.540
H21 3.170 0.106 2.633